## Computed bond dissociation enthalpy by substituent (gas phase, 298.15 K, ±1.8 kJ/mol)

substituent	molecule	product	bond dissociation enthalpy (kJ/mol)
vinyl	C=CCC(N)CBr	C=C[CH]C(N)CBr + [H]	361.1
ethynyl	C#CCC(N)CBr	C#C[CH]C(N)CBr + [H]	377.7
amino	NCC(N)CBr	N[CH]C(N)CBr + [H]	388.1
methoxy	COCC(N)CBr	CO[CH]C(N)CBr + [H]	401.2
cyclopropyl	NC(CBr)CC1CC1	NC([CH]C1CC1)CBr + [H]	403.8
carboxy	NC(CBr)CC(=O)O	NC([CH]C(=O)O)CBr + [H]	405.6
nitro	NC(CBr)C[N+](=O)[O-]	NC([CH][N+](=O)[O-])CBr + [H]	410.1
chloro	NC(CCl)CBr	NC([CH]Cl)CBr + [H]	412.1
bromo	NC(CBr)CBr	NC([CH]Br)CBr + [H]	416.9
ethyl	CCCC(N)CBr	CC[CH]C(N)CBr + [H]	418.3
fluoro	NC(CF)CBr	NC([CH]F)CBr + [H]	421.0
methylsulfonyl	CS(=O)(=O)CC(N)CBr	CS(=O)(=O)[CH]C(N)CBr + [H]	422.3